## Calculated conformers (isolated molecules, atoms numbered as in the SMILES, hydrogens last, ±0.1 kcal/mol)

### C=C/C=N\C(=C)C

| conformer | shape | relative energy (kcal/mol) |
| --- | --- | --- |
| 1 | C1-C2-C3-N4 179°; C3-N4-C5-C6 -70° | 0.00 |
| 2 | C1-C2-C3-N4 -14°; C3-N4-C5-C6 104° | 4.68 |

### C=C/C=N/C(C)(C)C

| conformer | shape | relative energy (kcal/mol) |
| --- | --- | --- |
| 1 | C1-C2-C3-N4 -180°; C3-N4-C5-C6 180° | 0.00 |
| 2 | C1-C2-C3-N4 -2°; C3-N4-C5-C6 -179° | 2.93 |

### C=C/C=N/C(C)C

| conformer | shape | relative energy (kcal/mol) |
| --- | --- | --- |
| 1 | C1-C2-C3-N4 180°; C3-N4-C5-C6 -120° | 0.00 |
| 2 | C1-C2-C3-N4 179°; C3-N4-C5-C6 63° | 3.17 |
| 3 | C1-C2-C3-N4 -1°; C3-N4-C5-C6 -63° | 6.11 |

### C=C/C=N\C(N)=O

| conformer | shape | relative energy (kcal/mol) |
| --- | --- | --- |
| 1 | C1-C2-C3-N4 178°; C3-N4-C5-N6 -126°; N4-C5-N6-H12 -167° | 0.00 |
| 2 | C1-C2-C3-N4 -36°; C3-N4-C5-N6 -99°; N4-C5-N6-H12 -165° | 3.77 |

### C=C/C=N\C1CCC1

| conformer | shape | relative energy (kcal/mol) |
| --- | --- | --- |
| 1 | C1-C2-C3-N4 -179°; C3-N4-C5-C6 -177° | 0.00 |
| 2 | C1-C2-C3-N4 -180°; C3-N4-C5-C6 -177° | 1.25 |
| 3 | C1-C2-C3-N4 -42°; C3-N4-C5-C6 -152° | 2.88 |
| 4 | C1-C2-C3-N4 -39°; C3-N4-C5-C6 -159° | 3.67 |
| 5 | C1-C2-C3-N4 180°; C3-N4-C5-C6 56° | 4.33 |

### C=C/C=N\C=O

| conformer | shape | relative energy (kcal/mol) |
| --- | --- | --- |
| 1 | C1-C2-C3-N4 178°; C3-N4-C5-O6 69° | 0.00 |
| 2 | C1-C2-C3-N4 31°; C3-N4-C5-O6 -98° | 2.96 |